# Proton affinities (calculated, gas phase, 298.15 K, ±0.6 kcal/mol)

## C(=NCOc1ccccc1)Oc1ccccc1

ion formed                    atom  proton affinity (kcal/mol)
C(=[NH+]COc1ccccc1)Oc1ccccc1  N     225.7
C(=NC[OH+]c1ccccc1)Oc1ccccc1  O     196.1
C(=NCOc1ccccc1)[OH+]c1ccccc1  O     186.1

## CSC1CCC=C1[N+](=O)[O-]

ion formed                  atom  proton affinity (kcal/mol)
C[SH+]C1CCC=C1[N+](=O)[O-]  S     201.0